Enthalpies of homolysis, calculated (isolated molecules, 298.15 K, machine-learned potential, ±2 kJ/mol)

**C=Cc1nccc(-c2ccccc2)n1**

bond	radicals formed	enthalpy of homolysis (kJ/mol)
C-C	[CH]=C (vinyl radical) + [c]1nccc(-c2ccccc2)n1	479
C-C	C=Cc1n[c]ccn1 + [c]1ccccc1 (phenyl radical)	475
C-H	C=Cc1nc[c]c(-c2ccccc2)n1 + [H] (hydrogen atom)	474
C-H	C=Cc1nccc(-c2cc[c]cc2)n1 + [H] (hydrogen atom)	472
C-H	C=Cc1nccc(-c2c[c]ccc2)n1 + [H] (hydrogen atom)	472
C-H	[CH]=Cc1nccc(-c2ccccc2)n1 + [H] (hydrogen atom)	470
C-H	C=Cc1nccc(-c2[c]cccc2)n1 + [H] (hydrogen atom)	467
C-H	C=[C]c1nccc(-c2ccccc2)n1 + [H] (hydrogen atom)	455
C-H	C=Cc1n[c]cc(-c2ccccc2)n1 + [H] (hydrogen atom)	445

**C=Cc1nccc(C(=O)O)n1**

bond	radicals formed	enthalpy of homolysis (kJ/mol)
C-H	C=Cc1nc[c]c(C(=O)O)n1 + [H] (hydrogen atom)	491
C-C	[CH]=C (vinyl radical) + O=C(O)c1ccn[c]n1	487
O-H	C=Cc1nccc(C([O])=O)n1 + [H] (hydrogen atom)	473
C-O	C=Cc1nccc([C]=O)n1 + [OH] (hydroxyl radical)	473
C-H	[CH]=Cc1nccc(C(=O)O)n1 + [H] (hydrogen atom)	472
C-H	C=[C]c1nccc(C(=O)O)n1 + [H] (hydrogen atom)	471
C-H	C=Cc1n[c]cc(C(=O)O)n1 + [H] (hydrogen atom)	449
C-C	C=Cc1n[c]ccn1 + O=[C]O	418

**C=Cc1nccc(C(C)C)n1**

bond	radicals formed	enthalpy of homolysis (kJ/mol)
C-C	[CH]=C (vinyl radical) + CC(C)c1ccn[c]n1	479
C-H	C=Cc1nc[c]c(C(C)C)n1 + [H] (hydrogen atom)	479
C-H	[CH]=Cc1nccc(C(C)C)n1 + [H] (hydrogen atom)	470
C-H	C=[C]c1nccc(C(C)C)n1 + [H] (hydrogen atom)	470
C-H	C=Cc1n[c]cc(C(C)C)n1 + [H] (hydrogen atom)	444
C-H	[CH2]C(C)c1ccnc(C=C)n1 + [H] (hydrogen atom)	428
C-C	C=Cc1n[c]ccn1 + C[CH]C (isopropyl radical)	409
C-H	C=Cc1nccc([C](C)C)n1 + [H] (hydrogen atom)	365
C-C	C=Cc1nccc([CH]C)n1 + [CH3] (methyl radical)	325

**C=Cc1nccc(C(F)(F)F)n1**

bond	radicals formed	enthalpy of homolysis (kJ/mol)
C-F	C=Cc1nccc([C](F)F)n1 + [F] (fluorine atom)	494
C-C	[CH]=C (vinyl radical) + FC(F)(F)c1ccn[c]n1	486
C-H	C=Cc1nc[c]c(C(F)(F)F)n1 + [H] (hydrogen atom)	486
C-H	C=[C]c1nccc(C(F)(F)F)n1 + [H] (hydrogen atom)	472
C-H	[CH]=Cc1nccc(C(F)(F)F)n1 + [H] (hydrogen atom)	471
C-H	C=Cc1n[c]cc(C(F)(F)F)n1 + [H] (hydrogen atom)	447
C-C	C=Cc1n[c]ccn1 + F[C](F)F	427

**C=Cc1nccc(C=O)n1**

bond	radicals formed	enthalpy of homolysis (kJ/mol)
C-H	C=Cc1nc[c]c(C=O)n1 + [H] (hydrogen atom)	488
C-C	[CH]=C (vinyl radical) + O=Cc1ccn[c]n1	484
C-H	[CH]=Cc1nccc(C=O)n1 + [H] (hydrogen atom)	471
C-H	C=[C]c1nccc(C=O)n1 + [H] (hydrogen atom)	471
C-H	C=Cc1n[c]cc(C=O)n1 + [H] (hydrogen atom)	447
C-H	C=Cc1nccc([C]=O)n1 + [H] (hydrogen atom)	392
C-C	C=Cc1n[c]ccn1 + [CH]=O (formyl radical)	382

**C=Cc1nccc(CC)n1**

bond	radicals formed	enthalpy of homolysis (kJ/mol)
C-C	[CH]=C (vinyl radical) + CCc1ccn[c]n1	479
C-H	C=Cc1nc[c]c(CC)n1 + [H] (hydrogen atom)	478
C-H	[CH]=Cc1nccc(CC)n1 + [H] (hydrogen atom)	470
C-H	C=[C]c1nccc(CC)n1 + [H] (hydrogen atom)	470
C-H	C=Cc1n[c]cc(CC)n1 + [H] (hydrogen atom)	444
C-H	[CH2]Cc1ccnc(C=C)n1 + [H] (hydrogen atom)	427
C-C	C=Cc1n[c]ccn1 + [CH2]C (ethyl radical)	413
C-H	C=Cc1nccc([CH]C)n1 + [H] (hydrogen atom)	369
C-C	[CH2]c1ccnc(C=C)n1 + [CH3] (methyl radical)	335

**C=Cc1nccc(N(C)C)n1**

bond	radicals formed	enthalpy of homolysis (kJ/mol)
C-C	[CH]=C (vinyl radical) + CN(C)c1ccn[c]n1	475
C-H	C=Cc1nc[c]c(N(C)C)n1 + [H] (hydrogen atom)	471
C-H	[CH]=Cc1nccc(N(C)C)n1 + [H] (hydrogen atom)	471
C-H	C=[C]c1nccc(N(C)C)n1 + [H] (hydrogen atom)	469
C-H	C=Cc1n[c]cc(N(C)C)n1 + [H] (hydrogen atom)	446
C-N	C=Cc1n[c]ccn1 + C[N]C	412
C-H	[CH2]N(C)c1ccnc(C=C)n1 + [H] (hydrogen atom)	382
C-N	C=Cc1nccc([N]C)n1 + [CH3] (methyl radical)	329

**C=Cc1nccc(O)n1**

bond	radicals formed	enthalpy of homolysis (kJ/mol)
C-H	C=Cc1nc[c]c(O)n1 + [H] (hydrogen atom)	487
C-O	C=Cc1n[c]ccn1 + [OH] (hydroxyl radical)	484
C-C	[CH]=C (vinyl radical) + Oc1ccn[c]n1	482
C-H	[CH]=Cc1nccc(O)n1 + [H] (hydrogen atom)	471
C-H	C=[C]c1nccc(O)n1 + [H] (hydrogen atom)	471
C-H	C=Cc1n[c]cc(O)n1 + [H] (hydrogen atom)	450
O-H	C=Cc1nccc([O])n1 + [H] (hydrogen atom)	431